## Conformers of CN[C@@H]1O[C@@](Br)(C#N)S[C@H](Cl)[C@H]1O/C=N\O (calculated, isolated molecules, atoms numbered as in the SMILES, hydrogens last, from a machine-learned potential, ±0.1 kcal/mol)

| conformer | shape | relative energy (kcal/mol) |
| --- | --- | --- |
| 1 | C1-N2-C3-O4 -63°; C10-C12-O13-C14 -150°; C12-O13-C14-N15 9°; C14-N15-O16-H25 176°; N2 on C3 equatorial; Br6 on C5 equatorial; C7 on C5 axial; Cl11 on C10 equatorial; O13 on C12 equatorial; hydrogen bond N2-H···O16 2.29 Å | 0.00 |
| 2 | C1-N2-C3-O4 -67°; C10-C12-O13-C14 -111°; C12-O13-C14-N15 46°; C14-N15-O16-H25 -180° | 2.09 |
| 3 | C1-N2-C3-O4 -68°; C10-C12-O13-C14 -157°; C12-O13-C14-N15 -175°; C14-N15-O16-H25 179° | 2.42 |
| 4 | C1-N2-C3-O4 50°; C10-C12-O13-C14 -111°; C12-O13-C14-N15 45°; C14-N15-O16-H25 180° | 3.42 |
| 5 | C1-N2-C3-O4 48°; C10-C12-O13-C14 -158°; C12-O13-C14-N15 -179°; C14-N15-O16-H25 179° | 3.77 |